Computed positions (Å), relaxed molecules. Atoms in the order of the SMILES, hydrogens last

atom x y z
N1 -0.146 -0.718 2.092
C2 0.778 0.327 1.619
C3 0.853 0.348 0.120
C4 -0.163 0.025 -0.692
O5 -1.391 -0.375 -0.269
C6 -0.100 0.057 -2.185
O7 -1.149 0.840 -2.729
H8 -0.301 -0.632 3.087
H9 0.260 -1.631 1.930
H10 0.394 1.282 1.986
H11 1.783 0.213 2.035
H12 1.774 0.679 -0.337
H13 -1.319 -0.521 0.698
H14 0.837 0.502 -2.511
H15 -0.154 -0.968 -2.564
H16 -1.954 0.570 -2.279

Bonds of each atom but hydrogen, with their lengths:
N1: C2 1.473, H8 1.011, H9 1.012
C2: N1 1.473, C3 1.501, H10 1.093, H11 1.094
C3: C2 1.501, C4 1.340, H12 1.080
C4: C3 1.340, O5 1.359, C6 1.495
O5: C4 1.359, H13 0.981
C6: C4 1.495, O7 1.418, H14 1.087, H15 1.094
O7: C6 1.418, H16 0.961

Double bond: C3=C4

SMILES: NC/C=C(\O)CO

atom x y z
O1 1.137 2.570 -0.091
C2 1.295 1.714 -0.921
O3 0.494 1.571 -1.991
C4 2.400 0.690 -0.921
C5 2.986 0.489 0.458
O6 1.973 -0.025 1.339
C7 1.669 -1.320 1.302
S8 2.485 -2.494 0.522
C9 0.364 -1.531 2.033
C10 -0.732 -0.991 1.147
C11 -1.335 -1.820 0.200
C12 -2.252 -1.308 -0.707
C13 -2.539 0.047 -0.658
N14 -3.450 0.612 -1.658
O15 -3.470 1.830 -1.778
O16 -4.121 -0.164 -2.320
C17 -1.972 0.894 0.281
C18 -1.068 0.363 1.189
H19 -0.181 2.261 -1.936
H20 3.179 1.043 -1.601
H21 2.029 -0.248 -1.329
H22 3.826 -0.200 0.430
H23 3.274 1.436 0.903
H24 0.229 -2.591 2.228
H25 0.395 -0.983 2.976
H26 -1.066 -2.867 0.159
H27 -2.725 -1.929 -1.451
H28 -2.224 1.943 0.284
H29 -0.594 1.011 1.911

Bonds of each atom but hydrogen, with their lengths:
O1: C2 1.203
C2: O1 1.203, O3 1.344, C4 1.507
O3: C2 1.344, H19 0.967
C4: C2 1.507, C5 1.512, H20 1.093, H21 1.088
C5: C4 1.512, O6 1.438, H22 1.087, H23 1.085
O6: C5 1.438, C7 1.331
C7: O6 1.331, S8 1.629, C9 1.511
S8: C7 1.629
C9: C7 1.511, C10 1.509, H24 1.086, H25 1.091
C10: C9 1.509, C11 1.396, C18 1.396
C11: C10 1.396, C12 1.388, H26 1.082
C12: C11 1.388, C13 1.386, H27 1.078
C13: C12 1.386, N14 1.466, C17 1.386
N14: C13 1.466, O15 1.224, O16 1.221
O15: N14 1.224
O16: N14 1.221
C17: C13 1.386, C18 1.387, H28 1.079
C18: C10 1.396, C17 1.387, H29 1.080

Double bonds: O1=C2, C7=S8, N14=O15
Aromatic bonds: C10:C11, C10:C18, C11:C12, C12:C13, C13:C17, C17:C18

SMILES: O=C(O)CCOC(=S)Cc1ccc([N+](=O)[O-])cc1

atom x y z
C1 0.020 1.073 2.047
C2 0.338 0.888 0.768
C3 -0.174 -0.262 -0.046
C4 -1.359 0.218 -0.882
O5 -1.401 0.193 -2.082
C6 0.877 -0.836 -0.966
O7 1.834 -0.241 -1.378
O8 0.595 -2.109 -1.287
H9 0.378 1.933 2.593
H10 -0.596 0.363 2.585
H11 0.966 1.594 0.240
H12 -0.557 -1.049 0.608
H13 -2.189 0.625 -0.279
H14 1.269 -2.389 -1.921

Bonds of each atom but hydrogen, with their lengths:
C1: C2 1.331, H9 1.080, H10 1.083
C2: C1 1.331, C3 1.499, H11 1.082
C3: C2 1.499, C4 1.528, C6 1.510, H12 1.093
C4: C3 1.528, O5 1.201, H13 1.104
O5: C4 1.201
C6: C3 1.510, O7 1.200, O8 1.343
O7: C6 1.200
O8: C6 1.343, H14 0.967

Double bonds: C1=C2, C4=O5, C6=O7

SMILES: C=C[C@@H](C=O)C(=O)O